Bond dissociation enthalpies (calculated, gas phase, 298.15 K, some bonds left out, machine-learned potential, ±0.5 kcal/mol)

CC(=O)OC(O)Cl

bond: radicals formed; bond dissociation enthalpy (kcal/mol)
C-C: methyl radical ([CH3]) + O=[C]OC(O)Cl; 96.4
C-O: CC([O])=O + O[CH]Cl; 89.7
C-O: CC(=O)O[CH]Cl + hydroxyl radical ([OH]); 101.5
C-Cl: CC(=O)O[CH]O + chlorine atom ([Cl]); 82.8
C-H: [CH2]C(=O)OC(O)Cl + hydrogen atom ([H]); 98.5
C-H: CC(=O)O[C](O)Cl + hydrogen atom ([H]); 98.3
O-H: CC(=O)OC([O])Cl + hydrogen atom ([H]); 111.0

COC(=O)C=CCCO

C-O: methyl radical ([CH3]) + [O]C(=O)C=CCCO; 88.1
C-O: methoxy radical (C[O]) + O=[C]C=CCCO; 100.0
C-C: CO[C]=O + [CH]=CCCO; 106.3
C-C: [CH]=CC(=O)OC + [CH2]CO; 103.9
C-C: [CH2]C=CC(=O)OC + [CH2]O; 70.9
C-O: [CH2]CC=CC(=O)OC + hydroxyl radical ([OH]); 95.2
C-H: [CH2]OC(=O)C=CCCO + hydrogen atom ([H]); 99.0
C-H: COC(=O)[C]=CCCO + hydrogen atom ([H]); 111.4
C-H: COC(=O)C=[C]CCO + hydrogen atom ([H]); 107.4
C-H: COC(=O)C=C[CH]CO + hydrogen atom ([H]); 86.2
C-H: COC(=O)C=CC[CH]O + hydrogen atom ([H]); 92.7
O-H: COC(=O)C=CCC[O] + hydrogen atom ([H]); 106.1

O=C1OCC1C(F)F

C-C: O=C1[CH]CO1 + F[CH]F; 92.7
C-F: O=C1OCC1[CH]F + fluorine atom ([F]); 119.0
C-H: O=C1O[CH]C1C(F)F + hydrogen atom ([H]); 102.9
C-H: O=C1OC[C]1C(F)F + hydrogen atom ([H]); 101.4
C-H: O=C1OCC1[C](F)F + hydrogen atom ([H]); 101.9